# Calculated reaction enthalpies from bond strengths (isolated molecules, 298.15 K, bond dissociation enthalpies in kJ/mol, machine-learned potential, ±2 kJ/mol)

C#CC1(CC)CCCN1 + C -> C#CC + CCC1CCCN1
Broken: C-C in C#CC1(CC)CCCN1 487.2, C-H in C 438.0
Formed: C-C in C#CC 528.0, C-H in CCC1CCCN1 377.8
ΔH = 925.2 - 905.8 = 19.4 kJ/mol

C#CC1(Cl)CNOC1 + Cl -> C#CC1(Cl)CONC1Cl + [H][H]
Broken: C-H in C#CC1(Cl)CNOC1 390.5, Cl-H in Cl 431.1
Formed: C-Cl in C#CC1(Cl)CONC1Cl 317.4, H-H in [H][H] 435.4
ΔH = 821.6 - 752.8 = 68.8 kJ/mol

C#CC1(O)CCCC1 + Cl -> C#CC1(O)CCCC1Cl + [H][H]
Broken: C-H in C#CC1(O)CCCC1 412.5, Cl-H in Cl 431.1
Formed: C-Cl in C#CC1(O)CCCC1Cl 354.8, H-H in [H][H] 435.4
ΔH = 843.6 - 790.2 = 53.4 kJ/mol